Calculated reaction enthalpies from bond strengths (gas phase, 298.15 K, bond dissociation enthalpies in kJ/mol, ±2 kJ/mol)

OCCc1cc(-c2ccc(Cl)cc2)[nH]n1 + [H][H] (hydrogen) → Clc1ccc(-c2ccn[nH]2)cc1 + CCO (ethanol); broken C-C in OCCc1cc(-c2ccc(Cl)cc2)[nH]n1 466.5, H-H in [H][H] (hydrogen) 435.4; formed C-H in Clc1ccc(-c2ccn[nH]2)cc1 491.3, C-H in CCO (ethanol) 426.3; ΔH 901.9 - 917.6 = -15.7 kJ/mol

O=CN(CC1CCC1)CC1CO1 + C (methane) → CC1CCC1 (methylcyclobutane) + CN(C=O)CC1CO1; broken C-C in O=CN(CC1CCC1)CC1CO1 353.3, C-H in C (methane) 438.0; formed C-C in CC1CCC1 (methylcyclobutane) 378.5, C-H in CN(C=O)CC1CO1 394.1; ΔH 791.3 - 772.6 = 18.7 kJ/mol